Molecules relaxed and distorted: computed positions (Å); atoms in the order of the SMILES, hydrogens last

# C=C[C@H](C#CC)C[C@@H](C=C)c1cccs1

Relaxed:
{"atoms": ["C", "C", "C", "C", "C", "C", "C", "C", "C", "C", "C", "C", "C", "C", "S", "H", "H", "H", "H", "H", "H", "H", "H", "H", "H", "H", "H", "H", "H", "H", "H"],
 "positions": [[-3.382, 1.952, 1.451], [-2.677, 1.518, 0.409], [-1.204, 1.214, 0.463], [-0.482, 1.989, -0.552], [0.103, 2.606, -1.411], [0.811, 3.363, -2.439], [-0.964, -0.292, 0.266], [0.519, -0.683, 0.345], [1.074, -0.415, 1.717], [1.981, 0.522, 1.986], [0.724, -2.115, -0.058], [1.536, -2.596, -1.048], [1.503, -4.014, -1.162], [0.664, -4.589, -0.253], [-0.089, -3.411, 0.738], [-2.913, 2.134, 2.41], [-4.443, 2.14, 1.372], [-3.162, 1.35, -0.546], [-0.827, 1.498, 1.448], [1.368, 4.185, -1.997], [1.512, 2.726, -2.974], [0.111, 3.778, -3.163], [-1.359, -0.594, -0.706], [-1.529, -0.832, 1.03], [1.069, -0.071, -0.374], [0.683, -1.035, 2.519], [2.342, 0.682, 2.992], [2.38, 1.154, 1.203], [2.138, -1.95, -1.67], [2.073, -4.578, -1.883], [0.444, -5.633, -0.114]]}

0.882 eV higher:
{"atoms": ["C", "C", "C", "C", "C", "C", "C", "C", "C", "C", "C", "C", "C", "C", "S", "H", "H", "H", "H", "H", "H", "H", "H", "H", "H", "H", "H", "H", "H", "H", "H"],
 "positions": [[-3.382, 1.952, 1.451], [-2.677, 1.518, 0.409], [-1.204, 1.214, 0.463], [-0.482, 1.989, -0.552], [0.103, 2.606, -1.411], [0.811, 3.363, -2.439], [-0.964, -0.292, 0.266], [0.519, -0.683, 0.345], [1.074, -0.415, 1.717], [1.981, 0.522, 1.986], [0.724, -2.115, -0.058], [1.536, -2.596, -1.048], [1.503, -4.014, -1.162], [0.664, -4.589, -0.253], [0.0, -3.552, 0.618], [-2.913, 2.134, 2.41], [-4.443, 2.14, 1.372], [-3.162, 1.35, -0.546], [-0.827, 1.498, 1.448], [1.368, 4.185, -1.997], [1.512, 2.726, -2.974], [0.111, 3.778, -3.163], [-1.359, -0.594, -0.706], [-1.529, -0.832, 1.03], [1.069, -0.071, -0.374], [0.683, -1.035, 2.519], [2.342, 0.682, 2.992], [2.38, 1.154, 1.203], [2.138, -1.95, -1.67], [2.073, -4.578, -1.883], [0.444, -5.633, -0.114]]}

# CC(=O)NCc1cccc(B(O)O)c1

0.356 eV higher:
{"atoms": ["C", "C", "O", "N", "C", "C", "C", "C", "C", "C", "B", "O", "O", "C", "H", "H", "H", "H", "H", "H", "H", "H", "H", "H", "H", "H"],
 "positions": [[2.257, -3.097, -0.929], [1.595, -2.394, 0.276], [2.256, -1.919, 1.177], [0.22, -2.371, 0.251], [-0.546, -1.636, 1.265], [-1.028, -0.308, 0.775], [-2.373, 0.011, 0.764], [-2.802, 1.249, 0.346], [-1.894, 2.21, -0.118], [-0.515, 1.871, -0.172], [0.522, 2.909, -0.643], [0.032, 4.151, -1.054], [1.848, 2.552, -0.736], [-0.126, 0.639, 0.282], [2.638, -2.283, -1.545], [1.527, -3.651, -1.489], [3.02, -3.674, -0.578], [-0.227, -2.689, -0.571], [-1.405, -2.287, 1.539], [0.099, -1.558, 2.089], [-3.1, -0.706, 1.174], [-3.808, 1.485, 0.402], [-2.214, 3.162, -0.431], [0.699, 4.804, -1.328], [2.431, 3.227, -1.02], [0.946, 0.368, 0.324]]}

Relaxed:
{"atoms": ["C", "C", "O", "N", "C", "C", "C", "C", "C", "C", "B", "O", "O", "C", "H", "H", "H", "H", "H", "H", "H", "H", "H", "H", "H", "H"],
 "positions": [[2.232, -3.073, -0.919], [1.584, -2.413, 0.272], [2.24, -1.937, 1.182], [0.222, -2.381, 0.251], [-0.543, -1.661, 1.25], [-1.023, -0.316, 0.766], [-2.377, 0.006, 0.782], [-2.814, 1.255, 0.347], [-1.894, 2.187, -0.114], [-0.526, 1.885, -0.147], [0.511, 2.931, -0.66], [0.051, 4.172, -1.008], [1.821, 2.552, -0.738], [-0.109, 0.629, 0.299], [2.67, -2.296, -1.544], [1.534, -3.655, -1.517], [3.035, -3.713, -0.567], [-0.245, -2.68, -0.586], [-1.392, -2.27, 1.56], [0.122, -1.542, 2.104], [-3.094, -0.721, 1.141], [-3.868, 1.495, 0.367], [-2.229, 3.157, -0.452], [0.719, 4.781, -1.324], [2.429, 3.227, -1.04], [0.947, 0.386, 0.294]]}

# COc1ccc([C@H]2C[C@@H]2c2ccc(Cl)cc2)cc1

2.374 eV higher:
{"atoms": ["C", "O", "C", "C", "C", "C", "C", "C", "C", "C", "C", "C", "C", "Cl", "C", "C", "C", "C", "H", "H", "H", "H", "H", "H", "H", "H", "H", "H", "H", "H", "H", "H", "H"],
 "positions": [[-0.557, 0.408, 5.94], [-0.771, 1.413, 4.889], [-0.802, 0.984, 3.527], [-0.973, 1.88, 2.551], [-1.059, 1.488, 1.252], [-0.803, 0.155, 0.86], [-0.892, -0.311, -0.546], [-1.614, 0.555, -1.522], [-0.07, 0.51, -1.62], [0.79, -0.133, -2.584], [0.115, -0.826, -3.71], [0.867, -1.48, -4.664], [2.226, -1.458, -4.523], [3.357, -2.411, -5.626], [2.889, -0.825, -3.391], [2.097, -0.159, -2.525], [-0.679, -0.73, 1.796], [-0.641, -0.361, 3.188], [0.415, -0.054, 5.749], [-0.541, 0.991, 6.853], [-1.345, -0.344, 5.874], [-1.037, 2.94, 2.755], [-1.157, 2.301, 0.454], [-0.772, -1.283, -0.708], [-2.17, 1.503, -1.267], [-2.162, -0.009, -2.361], [0.352, 1.465, -1.319], [-0.95, -0.807, -3.895], [0.552, -1.981, -5.485], [3.927, -0.832, -3.281], [2.589, 0.382, -1.65], [-0.515, -1.818, 1.581], [-0.482, -1.241, 3.93]]}

Relaxed:
{"atoms": ["C", "O", "C", "C", "C", "C", "C", "C", "C", "C", "C", "C", "C", "Cl", "C", "C", "C", "C", "H", "H", "H", "H", "H", "H", "H", "H", "H", "H", "H", "H", "H", "H", "H"],
 "positions": [[-0.528, 0.443, 5.844], [-0.762, 1.394, 4.825], [-0.777, 0.932, 3.545], [-0.977, 1.893, 2.553], [-1.014, 1.521, 1.222], [-0.856, 0.185, 0.836], [-0.883, -0.237, -0.584], [-1.637, 0.533, -1.631], [-0.14, 0.567, -1.644], [0.679, -0.139, -2.661], [0.127, -0.821, -3.744], [0.931, -1.5, -4.653], [2.306, -1.491, -4.482], [3.315, -2.334, -5.611], [2.887, -0.812, -3.419], [2.07, -0.144, -2.518], [-0.655, -0.758, 1.837], [-0.613, -0.401, 3.186], [0.447, -0.031, 5.722], [-0.55, 0.993, 6.778], [-1.303, -0.325, 5.856], [-1.104, 2.924, 2.85], [-1.172, 2.288, 0.474], [-0.845, -1.308, -0.737], [-2.153, 1.429, -1.316], [-2.151, -0.034, -2.392], [0.311, 1.473, -1.259], [-0.943, -0.822, -3.897], [0.497, -2.025, -5.491], [3.961, -0.813, -3.301], [2.518, 0.383, -1.685], [-0.528, -1.798, 1.568], [-0.456, -1.166, 3.93]]}

# C#Cc1ccc(COC)[nH]1

3.641 eV higher:
{"atoms": ["C", "C", "C", "C", "C", "C", "C", "O", "C", "N", "H", "H", "H", "H", "H", "H", "H", "H", "H"],
 "positions": [[-1.604, 1.562, -3.446], [-1.48, 1.127, -2.412], [-1.279, 0.454, -1.138], [-2.001, 0.688, -0.035], [-1.318, -0.076, 0.984], [-0.173, -0.78, 0.483], [0.922, -1.474, 1.081], [2.08, -1.07, 0.802], [2.412, 0.044, 1.357], [-0.132, -0.181, -0.807], [-1.693, 2.109, -4.415], [-3.017, 1.089, 0.225], [-1.87, -0.337, 1.956], [0.75, -2.54, 0.49], [0.68, -1.617, 2.033], [2.417, 0.026, 2.385], [1.586, 0.945, 1.143], [3.544, 0.469, 1.161], [0.606, -0.402, -1.524]]}

Relaxed:
{"atoms": ["C", "C", "C", "C", "C", "C", "C", "O", "C", "N", "H", "H", "H", "H", "H", "H", "H", "H", "H"],
 "positions": [[-1.583, 1.672, -3.485], [-1.453, 1.14, -2.408], [-1.289, 0.522, -1.145], [-2.08, 0.56, -0.015], [-1.423, -0.202, 0.983], [-0.259, -0.693, 0.435], [0.821, -1.552, 0.997], [2.113, -1.055, 0.703], [2.379, 0.164, 1.369], [-0.192, -0.254, -0.856], [-1.702, 2.147, -4.427], [-3.012, 1.088, 0.07], [-1.759, -0.375, 1.992], [0.794, -2.551, 0.561], [0.674, -1.645, 2.078], [2.33, 0.032, 2.454], [1.67, 0.943, 1.078], [3.384, 0.465, 1.088], [0.587, -0.405, -1.47]]}

# C=C(CO/C=C/[SiH3])N(C)C

Relaxed:
{"atoms": ["C", "C", "C", "O", "C", "C", "Si", "N", "C", "C", "H", "H", "H", "H", "H", "H", "H", "H", "H", "H", "H", "H", "H", "H", "H"],
 "positions": [[-1.952, -1.946, 0.029], [-0.746, -1.412, -0.231], [-0.633, 0.076, -0.39], [-0.115, 0.632, 0.819], [0.068, 1.967, 0.828], [-0.179, 2.848, -0.154], [0.158, 4.64, 0.115], [0.416, -2.145, -0.449], [1.67, -1.597, 0.046], [0.307, -3.572, -0.247], [-2.812, -1.297, 0.089], [-2.112, -3.002, 0.175], [-1.619, 0.499, -0.585], [0.029, 0.331, -1.221], [0.464, 2.274, 1.788], [-0.579, 2.501, -1.098], [0.723, 4.805, 1.47], [1.12, 5.165, -0.876], [-1.073, 5.45, 0.006], [1.743, -1.645, 1.138], [1.783, -0.56, -0.255], [2.488, -2.169, -0.387], [0.074, -3.83, 0.795], [1.251, -4.037, -0.518], [-0.476, -3.978, -0.885]]}

1.870 eV higher:
{"atoms": ["C", "C", "C", "O", "C", "C", "Si", "N", "C", "C", "H", "H", "H", "H", "H", "H", "H", "H", "H", "H", "H", "H", "H", "H", "H"],
 "positions": [[-1.924, -1.954, 0.039], [-0.786, -1.41, -0.229], [-0.646, 0.14, -0.373], [-0.026, 0.621, 0.846], [0.034, 1.958, 0.886], [-0.208, 2.902, -0.187], [0.237, 4.615, 0.115], [0.45, -2.136, -0.444], [1.717, -1.58, 0.161], [0.288, -3.623, -0.272], [-2.77, -1.233, 0.116], [-2.128, -3.025, 0.141], [-1.63, 0.583, -0.599], [0.072, 0.315, -1.286], [0.442, 2.309, 1.824], [-0.636, 2.494, -1.121], [0.726, 4.82, 1.469], [1.151, 5.128, -0.921], [-1.034, 5.465, -0.034], [1.82, -1.584, 1.08], [1.839, -0.544, -0.213], [2.477, -2.221, -0.33], [0.039, -3.768, 0.842], [1.183, -4.008, -0.515], [-0.519, -3.987, -0.909]]}

# N#C[C@H](CN)Cc1ccc([N+](=O)[O-])cc1

1.397 eV higher:
{"atoms": ["N", "C", "C", "C", "N", "C", "C", "C", "C", "C", "N", "O", "O", "C", "C", "H", "H", "H", "H", "H", "H", "H", "H", "H", "H", "H"],
 "positions": [[-4.465, -0.457, -1.49], [-3.431, -0.511, -0.974], [-2.12, -0.513, -0.314], [-2.163, 0.427, 0.895], [-2.383, 1.801, 0.464], [-1.033, -0.139, -1.341], [0.34, -0.199, -0.734], [0.96, 0.959, -0.264], [2.215, 0.905, 0.326], [2.839, -0.328, 0.441], [4.168, -0.395, 1.063], [4.694, -1.494, 1.154], [4.663, 0.65, 1.454], [2.255, -1.498, -0.016], [1.095, -1.242, -0.531], [-1.938, -1.526, 0.05], [-1.196, 0.375, 1.393], [-2.917, 0.053, 1.594], [-2.3, 2.43, 1.249], [-3.323, 1.909, 0.101], [-1.237, 0.864, -1.709], [-1.099, -0.829, -2.182], [0.446, 1.906, -0.358], [2.711, 1.79, 0.693], [2.78, -2.434, 0.087], [0.534, -2.325, -0.977]]}

Relaxed:
{"atoms": ["N", "C", "C", "C", "N", "C", "C", "C", "C", "C", "N", "O", "O", "C", "C", "H", "H", "H", "H", "H", "H", "H", "H", "H", "H", "H"],
 "positions": [[-4.465, -0.457, -1.49], [-3.431, -0.511, -0.974], [-2.12, -0.513, -0.314], [-2.163, 0.427, 0.895], [-2.383, 1.801, 0.464], [-1.033, -0.139, -1.341], [0.34, -0.199, -0.734], [0.96, 0.959, -0.264], [2.215, 0.905, 0.326], [2.839, -0.328, 0.441], [4.168, -0.395, 1.063], [4.694, -1.494, 1.154], [4.663, 0.65, 1.454], [2.255, -1.498, -0.016], [1.001, -1.422, -0.605], [-1.938, -1.526, 0.05], [-1.196, 0.375, 1.393], [-2.917, 0.053, 1.594], [-2.3, 2.43, 1.249], [-3.323, 1.909, 0.101], [-1.237, 0.864, -1.709], [-1.099, -0.829, -2.182], [0.446, 1.906, -0.358], [2.711, 1.79, 0.693], [2.78, -2.434, 0.087], [0.534, -2.325, -0.977]]}